Isomers of C13H19N3O2, computed (gas phase, 298.15 K, ±1.2 kJ/mol):

isomer: enthalpy above the lowest of these (kJ/mol)
- CC(=O)N[C@@]1(CO)CCN[C@H]1/C=C/c1cc[nH]c1: 0
- CC(=O)N[C@@]1(CO)CCN[C@H]1/C=C\c1cc[nH]c1: 4
- CC(=O)N[C@@]1(CO)CCN[C@@H]1/C=C/c1cc[nH]c1: 8
- CC(=O)N[C@@]1(CO)CCN[C@@H]1/C=C\c1cc[nH]c1: 11